Conformers of NC[C@@H](Br)c1ccco1 (calculated, isolated molecules, atoms numbered as in the SMILES, hydrogens last, machine-learned potential, ±0.004 eV):

conformer: shape, relative energy (eV)
1: H10-N1-C2-C3 60°; N1-C2-C3-Br4 178°; C2-C3-C5-C6 135°, 0.000
2: H10-N1-C2-C3 59°; N1-C2-C3-Br4 61°; C2-C3-C5-C6 131°, 0.011
3: H10-N1-C2-C3 60°; N1-C2-C3-Br4 59°; C2-C3-C5-C6 -20°, 0.017
4: H10-N1-C2-C3 -167°; N1-C2-C3-Br4 175°; C2-C3-C5-C6 136°, 0.020
5: H10-N1-C2-C3 -179°; N1-C2-C3-Br4 -64°; C2-C3-C5-C6 -24°, 0.034